Calculated enthalpies of isomers (isolated molecules, 298.15 K):

**C9H14O2 (±0.9 kJ/mol)**

{"isomer": "C=C[C@@H]1CCC(=O)[C@H](CO)C1", "enthalpy_above_the_lowest_of_these_kj_per_mol": 0.0}
{"isomer": "C=C[C@@H]1CCC(=O)[C@@H](CO)C1", "enthalpy_above_the_lowest_of_these_kj_per_mol": 5.4}

**C13H14N6O2S2 (±1.4 kJ/mol)**

{"isomer": "CN(C/C=N/O)c1nc(Cc2nc3sccc3nc2NO)cs1", "enthalpy_above_the_lowest_of_these_kj_per_mol": 0.0}
{"isomer": "CN(C/C=N\\O)c1nc(Cc2nc3sccc3nc2NO)cs1", "enthalpy_above_the_lowest_of_these_kj_per_mol": 10.5}

**C6H6ClF3OS (±0.9 kJ/mol)**

{"isomer": "C=C[C@@H](Cl)S/C=C\\OC(F)(F)F", "enthalpy_above_the_lowest_of_these_kj_per_mol": 0.0}
{"isomer": "C=C[C@@H](Cl)S/C=C/OC(F)(F)F", "enthalpy_above_the_lowest_of_these_kj_per_mol": 0.5}

**C13H24F3N3O2Si (±1.3 kJ/mol)**

{"isomer": "CCO[C@@](NC)([C@H](CO)C(F)(F)F)[Si](C)(C)c1cn[nH]c1C", "enthalpy_above_the_lowest_of_these_kj_per_mol": 0.0}
{"isomer": "CCO[C@@](NC)([C@@H](CO)C(F)(F)F)[Si](C)(C)c1cn[nH]c1C", "enthalpy_above_the_lowest_of_these_kj_per_mol": 5.4}

**C11H9F3O3 (±1.1 kJ/mol)**

{"isomer": "O=C(/C=C(\\O)c1ccccc1)COC(F)(F)F", "enthalpy_above_the_lowest_of_these_kj_per_mol": 0.0}
{"isomer": "O=C(/C=C(/O)c1ccccc1)COC(F)(F)F", "enthalpy_above_the_lowest_of_these_kj_per_mol": 56.5}

**C17H22FN3S (±1.3 kJ/mol)**

{"isomer": "Nc1cc(F)nc(/C=C/N2CC[C@@H]3CC[C@H]4CC[C@@]34C2)c1S", "enthalpy_above_the_lowest_of_these_kj_per_mol": 0.0}
{"isomer": "Nc1cc(F)nc(/C=C/N2CC[C@@H]3CC[C@@H]4CC[C@]43C2)c1S", "enthalpy_above_the_lowest_of_these_kj_per_mol": 105.2}
{"isomer": "Nc1cc(F)nc(/C=C\\N2CC[C@@H]3CC[C@@H]4CC[C@]43C2)c1S", "enthalpy_above_the_lowest_of_these_kj_per_mol": 123.2}
{"isomer": "Nc1cc(F)nc(/C=C/N2CC[C@@H]3CC[C@H]4CC[C@]34C2)c1S", "enthalpy_above_the_lowest_of_these_kj_per_mol": 210.1}

**C5H6O5 (±1.9 kJ/mol)**

{"isomer": "O=C(O)[C@@H]1C(=O)OC[C@@H]1O", "enthalpy_above_the_lowest_of_these_kj_per_mol": 0.0}
{"isomer": "O=C(O)/C=C/OCC(=O)O", "enthalpy_above_the_lowest_of_these_kj_per_mol": 59.5}

**C9H15N5O (±3 kJ/mol)**

{"isomer": "O=C(Nc1nc[nH]n1)NC1CCCCC1", "enthalpy_above_the_lowest_of_these_kj_per_mol": 0.0}
{"isomer": "CNC(=O)c1ncnc(NCC(C)C)n1", "enthalpy_above_the_lowest_of_these_kj_per_mol": 6.5}